Computed geometry (gas phase, Å, at the energy minimum):

29
C7H18N2OSi
C 2.8761 -0.7448 -1.7419
H -0.0608 2.3626 -0.3103
O -2.0666 0.9794 1.8751
N -2.1211 2.3871 -0.5685
C -0.1627 -0.4107 -1.9812
H -0.9555 3.1899 0.9498
H -2.0704 -1.0680 2.2116
H 0.0430 -2.6925 0.3290
H 3.7108 -0.9820 -1.0807
H 2.9182 -1.4327 -2.5876
C -2.1640 -0.1317 2.7584
H -2.9591 2.2941 -0.0099
H 0.9625 -3.3416 -1.0339
H 1.7848 -2.9142 0.4675
H 3.0316 0.2644 -2.1259
H 1.5291 1.3131 0.2812
H -0.0717 0.6224 -2.3224
H -3.1438 -0.0527 3.2176
Si 1.2439 -0.8858 -0.8439
H -0.1842 -1.0498 -2.8649
C -0.9546 2.3109 0.3039
H 2.0668 -0.0101 1.2947
H -1.1212 -0.5217 -1.4713
H -1.3807 -0.0923 3.5122
N 0.0166 0.2302 1.3578
C -0.9010 1.0862 1.1891
H -2.1177 1.6066 -1.2123
C 1.2663 0.3053 0.6210
C 0.9856 -2.6216 -0.2145

Structure: CO/C(CN)=N/C[Si](C)(C)C

29
C7H18N2OSi
C 1.2971 1.2738 2.1893
H 0.1107 -2.9373 0.7523
H 0.4217 1.5822 2.7626
H -2.2416 0.3192 -0.7134
H -2.8920 -1.2415 -0.1952
Si -0.6134 -1.5073 -1.1237
H 2.5266 2.5944 3.1495
C -1.9930 -0.6234 -0.2252
C -1.1031 -1.8170 -2.9013
C 0.9434 -0.4396 -1.1153
O 0.1706 1.8313 0.0551
H 0.7865 0.4525 -1.7282
H -1.7060 -0.4032 0.8043
H 3.0998 2.0894 1.7163
H -1.1248 -3.7571 -0.2097
H -0.8832 3.5396 -0.0417
H -1.3476 -0.8835 -3.4102
H 0.5395 -3.6752 -0.7891
N 2.2585 2.3798 2.1983
H 0.2849 3.4923 1.3005
H -1.9773 -2.4673 -2.9597
N 1.3313 -0.1335 0.2531
H -1.2415 2.5620 1.3907
H -0.2949 -2.2977 -3.4546
H 1.7480 -1.0231 -1.5685
C -0.4467 2.9201 0.7350
C -0.2398 -3.1212 -0.2638
C 0.9114 0.9453 0.7737
H 1.6749 0.3459 2.6188

Structure: CO/C(CN)=N\C[Si](C)(C)C

29
C10H15N3O
H 0.2346 2.1117 3.4086
C -1.5850 -0.5195 2.3094
H 2.8014 1.0938 -2.9559
C 0.8122 -0.2781 -1.8612
C 1.5652 -1.0239 0.2241
N 1.6804 -0.1555 -0.9497
O -0.1721 -1.2161 -1.7741
H -0.9320 -1.9364 0.8430
H 0.9427 -0.0287 -3.9749
H 2.5536 -1.0711 0.6795
C 0.8559 0.6057 -3.0904
H -1.7674 -0.3248 -2.7726
H 1.8489 1.1508 1.8170
C -0.6703 -1.0521 1.4085
H -0.7889 -1.4424 -3.7561
H -1.8012 1.7496 4.6434
H -0.0962 1.1300 -3.1865
H -1.8456 -2.0695 -2.4806
C -1.2707 0.6245 3.0417
H 1.2706 -2.0375 -0.0542
C 0.5781 -0.4673 1.2165
N 1.9261 1.5801 -3.1064
C -0.0222 1.2202 2.8502
H -2.8802 0.5473 4.2731
H 1.8309 2.1712 -2.2897
N -2.2101 1.2017 3.9047
C -1.1932 -1.2500 -2.7633
H -2.5506 -0.9909 2.4435
C 0.8849 0.6772 1.9522

Structure: CO/C(CN)=N\Cc1ccc(N)cc1

27
C10H14N2O
C 0.5692 -3.0301 0.4975
H -0.5271 4.9666 -1.1436
H 2.0259 -1.6624 3.7939
H -1.0051 -3.0261 -0.7564
C -1.6435 2.0943 -2.5414
C 0.0905 0.6851 0.5489
H -1.8021 4.1594 -3.1093
H 2.4917 -2.7046 2.4396
H 0.3905 -2.7503 -1.4861
H -1.3133 0.1255 -1.7319
H 1.6045 -3.3761 0.4838
C -0.7069 3.9090 -1.2769
O 1.0928 -1.2005 2.0781
H -0.5027 0.7981 1.4623
C -1.1519 1.1858 -1.6076
H 0.9149 -2.9247 3.2372
C 1.6598 -2.1954 2.9232
C -1.4233 3.4564 -2.3811
C -0.4350 1.6312 -0.5017
C 0.5520 -1.5664 0.8839
H -2.1981 1.7344 -3.3970
H 0.3437 3.3571 0.5079
N -0.0408 -3.3331 -0.7790
H 1.1103 0.9745 0.8178
N 0.0535 -0.6988 0.1114
H 0.0678 -3.6099 1.2741
C -0.2171 3.0009 -0.3475

Structure: CO/C(CN)=N\Cc1ccccc1